**Conformers, computed (isolated molecules, atoms numbered as in the SMILES, hydrogens last, ±0.4 kJ/mol)**

C[Si](C)(C)c1oncc1CF

conformer  shape                                  relative energy (kJ/mol)
1          C1-Si2-C5-O6 71°; C8-C9-C10-F11 -104°  0.00
2          C1-Si2-C5-O6 -9°; C8-C9-C10-F11 -88°   1.75

C[Si](C)(C)c1sc(S)c(C(F)F)c1Cl

conformer  shape                                                      relative energy (kJ/mol)
1          C1-Si2-C5-S6 119°; S6-C7-S8-H24 -86°; C7-C9-C10-F11 -120°  0.00
2          C1-Si2-C5-S6 119°; S6-C7-S8-H24 -158°; C7-C9-C10-F11 60°   0.38
3          C1-Si2-C5-S6 -177°; S6-C7-S8-H24 -21°; C7-C9-C10-F11 38°   8.88